Proton affinities (calculated, gas phase, 298.15 K, from a machine-learned potential, ±2 kJ/mol)

CC(=O)OCOC(=O)C(N)Cc1ccccc1:

| ion formed | atom | proton affinity (kJ/mol) |
| --- | --- | --- |
| CC(=O)OCOC(=O)C([NH3+])Cc1ccccc1 | N | 949.1 |
| CC(=[OH+])OCOC(=O)C(N)Cc1ccccc1 | O | 852.1 |

N#Cc1ccnc(N)c1:

| ion formed | atom | proton affinity (kJ/mol) |
| --- | --- | --- |
| N#Cc1cc[nH+]c(N)c1 | N | 900.2 |
| N#Cc1ccnc([NH3+])c1 | N | 828.0 |
| [NH+]#Cc1ccnc(N)c1 | N | 796.7 |

N#Cc1ccc(CC(O)(C#N)B(O)O)cc1:

| ion formed | atom | proton affinity (kJ/mol) |
| --- | --- | --- |
| N#CC(O)(Cc1ccc(C#[NH+])cc1)B(O)O | N | 820.7 |
| N#Cc1ccc(CC(O)(C#[NH+])B(O)O)cc1 | N | 794.9 |
| N#Cc1ccc(CC([OH2+])(C#N)B(O)O)cc1 | O | 758.9 |
| N#Cc1ccc(CC(O)(C#N)B(O)[OH2+])cc1 | O | 732.5 |

CC(C)(C)c1ccc(O)s1:

| ion formed | atom | proton affinity (kJ/mol) |
| --- | --- | --- |
| CC(C)(C)c1ccc([OH2+])s1 | O | 739.5 |

C=CC(CC)OCC=COc1ccccc1:

| ion formed | atom | proton affinity (kJ/mol) |
| --- | --- | --- |
| C=CC(CC)[OH+]CC=COc1ccccc1 | O | 889.6 |

FC(F)(F)c1cnc2sncc2c1:

| ion formed | atom | proton affinity (kJ/mol) |
| --- | --- | --- |
| FC(F)(F)c1c[nH+]c2sncc2c1 | N | 866.7 |
| FC(F)(F)c1cnc2s[nH+]cc2c1 | N | 855.1 |

O=C(O)CCSSC[SiH3]:

| ion formed | atom | proton affinity (kJ/mol) |
| --- | --- | --- |
| OC(=[OH+])CCSSC[SiH3] | O | 846.5 |
| O=C(O)CCS[SH+]C[SiH3] | S | 842.7 |
| O=C(O)CC[SH+]SC[SiH3] | S | 836.6 |